**Computed tautomers (gas phase, 298.15 K, ±1.7 kJ/mol)**

tautomer A: tautomer B, ΔH (A to B) (kJ/mol), ΔG (A to B) (kJ/mol), B at equilibrium (%)
- COCBCC=O: COCBC=CO, 5, 7, 6
- NC(=O)BCc1ccccc1: N=C(O)BCc1ccccc1, 43, 44, <1